# Tautomeric equilibria (computed, isolated molecules, 298.15 K, ±3 kJ/mol)

tautomer A: tautomer B; ΔH (A to B) (kJ/mol); ΔG (A to B) (kJ/mol)
N#CCOC(O)C(=N)Cc1ccccc1: N#CCOC(=O)C(N)Cc1ccccc1; -63.0; -61.3
N#CCOC(O)C(N)=Cc1ccccc1: N#CCOC(=O)C(N)Cc1ccccc1; -74.6; -73.0
N#CCOC(O)=C(N)Cc1ccccc1: N#CCOC(=O)C(N)Cc1ccccc1; -85.1; -83.3
COC(O)=C(N)C(=O)OCC(F)(F)F: COC(=O)C(N)C(=O)OCC(F)(F)F; -46.8; -47.9
COC(=O)C(=N)C(O)OCC(F)(F)F: COC(=O)C(N)C(=O)OCC(F)(F)F; -79.4; -80.1
COC(O)C(=N)C(=O)OCC(F)(F)F: COC(=O)C(N)C(=O)OCC(F)(F)F; -86.0; -86.2
COC(=O)C(N)=C(O)OCC(F)(F)F: COC(=O)C(N)C(=O)OCC(F)(F)F; -48.0; -49.8
CC(O)=CC(NB(O)O)C(=O)O: CC(=O)CC(NB(O)O)C(=O)O; -52.7; -52.8
C=C(O)CC(NB(O)O)C(=O)O: CC(=O)CC(NB(O)O)C(=O)O; -60.6; -60.3
CC(O)=CC(NB(O)O)=C(O)O: CC(=O)CC(NB(O)O)C(=O)O; -123.9; -124.8
C=C(O)CC(NB(O)O)=C(O)O: CC(=O)CC(NB(O)O)C(=O)O; -146.6; -147.1
C=CC(OC(C)=N)=C(O)OC: C=CC(OC(C)=N)C(=O)OC; -80.3; -82.0